## Calculated geometry and vibrations (isolated molecules, Å, at the energy minimum)

### C=C/C=C\[C@]1(C(N)=O)SC[C@@]1(OC(F)(F)F)C(C)=O, C11H12F3NO3S

31
C11H12F3NO3S
C -1.035 -4.022 0.663
C -0.514 -2.789 0.700
C 0.585 -2.410 -0.173
C 1.226 -1.236 -0.308
C 1.042 0.057 0.428
C 2.288 0.922 0.133
N 2.973 1.404 1.181
O 2.587 1.125 -1.030
S 0.573 0.004 2.214
C -0.447 1.381 1.568
C -0.246 0.921 0.121
O -1.231 -0.007 -0.347
C -2.530 0.308 -0.225
F -3.205 -0.355 -1.147
F -3.027 -0.037 0.967
F -2.765 1.615 -0.381
C -0.056 2.047 -0.911
C -0.200 1.686 -2.358
O 0.204 3.159 -0.516
H -1.858 -4.303 1.303
H -0.650 -4.773 -0.014
H -0.917 -2.056 1.382
H 0.929 -3.203 -0.829
H 1.999 -1.182 -1.064
H 3.767 1.990 0.997
H 2.667 1.221 2.120
H 0.030 2.345 1.715
H -1.465 1.395 1.936
H 0.224 2.484 -2.959
H 0.306 0.745 -2.564
H -1.255 1.564 -2.604

Harmonic vibrations (cm^-1): 37, 42, 61, 63, 71, 100, 112, 128, 132, 154, 158, 173, 196, 226, 235, 252, 305, 323, 334, 358, 375, 401, 421, 435, 466, 507, 529, 566, 587, 612, 631, 640, 647, 675, 693, 720, 734, 768, 792, 833, 874, 912, 932, 937, 968, 990, 994, 1006, 1036, 1040, 1063, 1100, 1114, 1137, 1191, 1198, 1207, 1243, 1260, 1292, 1306, 1308, 1327, 1380, 1402, 1404, 1465, 1473, 1483, 1488, 1600, 1632, 1691, 1756, 1779, 3056, 3110, 3134, 3139, 3145, 3173, 3182, 3187, 3218, 3245, 3578, 3723
Zero-point energy: 588.4 kJ/mol
Entropy at 298.15 K (vibrations below 60 cm^-1 counted as 60): 597.8 J/(mol K)
Rotational constants (GHz): 0.435, 0.362, 0.269

### C=C/C=C/[C@]1(NN)O[C@](NC)(OC)CC[C@H]1CCOC, C14H27N3O3

47
C14H27N3O3
C 3.827 0.332 3.907
C 3.064 -0.380 3.069
C 1.912 0.167 2.371
C 1.157 -0.547 1.529
C -0.005 -0.011 0.737
N -0.603 1.129 1.393
N -1.186 0.845 2.667
O -0.885 -1.164 0.653
C -1.948 -1.159 -0.272
N -2.991 -0.264 0.166
C -3.763 -0.727 1.315
O -2.326 -2.523 -0.215
C -3.344 -2.891 -1.120
C -1.484 -0.761 -1.666
C -0.697 0.536 -1.631
C 0.479 0.396 -0.672
C 1.363 1.647 -0.659
C 2.496 1.576 -1.658
O 1.981 1.418 -2.965
C 3.015 1.331 -3.916
H 4.676 -0.109 4.408
H 3.613 1.374 4.107
H 3.297 -1.422 2.884
H 1.667 1.209 2.553
H 1.388 -1.589 1.339
H -1.368 1.457 0.819
H -0.456 0.947 3.359
H -1.471 -0.129 2.690
H -3.598 -0.028 -0.607
H -3.086 -1.167 2.041
H -4.263 0.120 1.780
H -4.502 -1.490 1.062
H -3.674 -3.882 -0.824
H -4.199 -2.210 -1.077
H -2.980 -2.932 -2.149
H -0.851 -1.569 -2.034
H -2.344 -0.681 -2.333
H -1.339 1.365 -1.322
H -0.314 0.780 -2.620
H 1.081 -0.449 -1.024
H 1.808 1.787 0.325
H 0.755 2.532 -0.857
H 3.150 0.727 -1.418
H 3.103 2.488 -1.609
H 2.553 1.201 -4.891
H 3.669 0.478 -3.711
H 3.622 2.241 -3.924

Harmonic vibrations (cm^-1): 24, 43, 63, 67, 75, 101, 108, 129, 141, 150, 152, 161, 188, 192, 201, 219, 236, 241, 250, 275, 283, 288, 294, 304, 350, 361, 364, 397, 402, 433, 465, 504, 520, 547, 594, 629, 656, 673, 686, 690, 752, 806, 830, 861, 882, 914, 921, 944, 945, 963, 970, 978, 990, 1012, 1037, 1046, 1048, 1065, 1076, 1098, 1120, 1131, 1139, 1149, 1162, 1163, 1176, 1180, 1186, 1190, 1211, 1216, 1217, 1230, 1244, 1266, 1269, 1286, 1295, 1312, 1319, 1322, 1329, 1336, 1370, 1385, 1398, 1405, 1425, 1454, 1456, 1474, 1477, 1479, 1482, 1493, 1499, 1502, 1504, 1510, 1512, 1524, 1527, 1530, 1545, 1651, 1682, 1708, 2968, 2993, 3006, 3008, 3010, 3021, 3041, 3043, 3047, 3058, 3067, 3094, 3106, 3113, 3113, 3136, 3138, 3144, 3148, 3155, 3158, 3165, 3243, 3468, 3544, 3554, 3570
Zero-point energy: 1089.5 kJ/mol
Entropy at 298.15 K (vibrations below 60 cm^-1 counted as 60): 647.7 J/(mol K)
Rotational constants (GHz): 0.354, 0.260, 0.176

### C=C/C=C/c1c[nH]nc1OC(F)(F)F, C8H7F3N2O

21
C8H7F3N2O
C 2.430 -0.144 -3.206
C 1.702 -0.947 -2.420
C 0.921 -0.475 -1.294
C 0.196 -1.302 -0.520
C -0.615 -0.922 0.621
C -1.360 -1.767 1.423
N -1.957 -1.009 2.362
N -1.663 0.301 2.249
C -0.862 0.342 1.208
O -0.311 1.499 0.729
C -0.614 2.677 1.335
F 0.039 3.615 0.669
F -1.908 2.954 1.288
F -0.223 2.712 2.600
H 2.468 0.922 -3.029
H 3.001 -0.535 -4.035
H 1.682 -2.014 -2.617
H 0.936 0.589 -1.092
H 0.202 -2.362 -0.751
H -1.496 -2.834 1.379
H -2.567 -1.302 3.101

Harmonic vibrations (cm^-1): 17, 46, 66, 87, 132, 150, 174, 215, 290, 333, 373, 374, 402, 450, 469, 533, 555, 624, 644, 658, 705, 720, 751, 814, 841, 875, 920, 930, 952, 966, 972, 1033, 1087, 1171, 1195, 1250, 1261, 1266, 1277, 1287, 1317, 1334, 1345, 1425, 1461, 1505, 1536, 1603, 1664, 1698, 3146, 3147, 3154, 3188, 3245, 3268, 3698
Zero-point energy: 386.4 kJ/mol
Entropy at 298.15 K (vibrations below 60 cm^-1 counted as 60): 472.6 J/(mol K)
Rotational constants (GHz): 0.854, 0.485, 0.327

### C=C/C=C\c1c[nH]nc1OC(F)(F)F, C8H7F3N2O

21
C8H7F3N2O
C 1.186 -2.525 2.662
C 0.689 -1.666 1.762
C 1.245 -0.344 1.535
C 0.721 0.615 0.750
C -0.551 0.569 0.043
C -1.743 -0.065 0.348
N -2.623 0.268 -0.620
N -2.112 1.088 -1.552
C -0.872 1.263 -1.144
O -0.038 2.119 -1.825
C 0.698 1.564 -2.818
F 1.473 0.576 -2.373
F 1.467 2.513 -3.315
F -0.055 1.068 -3.791
H 2.021 -2.253 3.292
H 0.770 -3.514 2.784
H -0.144 -1.974 1.143
H 2.189 -0.135 2.024
H 1.289 1.526 0.609
H -2.026 -0.683 1.181
H -3.583 -0.009 -0.697

Harmonic vibrations (cm^-1): 22, 34, 62, 89, 113, 165, 173, 219, 317, 327, 372, 398, 445, 512, 517, 550, 612, 634, 650, 671, 690, 714, 781, 805, 826, 842, 927, 930, 938, 963, 983, 1032, 1093, 1146, 1148, 1225, 1248, 1256, 1263, 1306, 1319, 1342, 1404, 1416, 1471, 1493, 1518, 1604, 1650, 1692, 3149, 3158, 3174, 3180, 3245, 3274, 3689
Zero-point energy: 387.4 kJ/mol
Entropy at 298.15 K (vibrations below 60 cm^-1 counted as 60): 469.3 J/(mol K)
Rotational constants (GHz): 1.108, 0.436, 0.349

### C=C/C=C/c1cc(S(N)(=O)=O)ccc1SC(=O)OC, C12H13NO4S2

32
C12H13NO4S2
C -3.506 1.492 -2.749
C -2.906 0.443 -2.171
C -1.972 0.563 -1.070
C -1.367 -0.499 -0.510
C -0.430 -0.437 0.610
C -0.466 0.629 1.517
C 0.409 0.674 2.589
S 0.335 2.039 3.704
N 1.503 3.048 3.146
O -0.923 2.686 3.508
O 0.764 1.574 4.983
C 1.332 -0.341 2.820
C 1.384 -1.400 1.928
C 0.522 -1.449 0.833
S 0.647 -2.857 -0.232
C 1.291 -2.057 -1.685
O 1.565 -0.897 -1.797
O 1.415 -2.986 -2.638
C 1.940 -2.486 -3.878
H -4.198 1.363 -3.567
H -3.315 2.501 -2.410
H -3.114 -0.559 -2.528
H -1.758 1.566 -0.717
H -1.565 -1.483 -0.919
H -1.207 1.408 1.412
H 2.226 3.196 3.835
H 1.117 3.904 2.777
H 1.981 -0.303 3.682
H 2.099 -2.198 2.071
H 1.955 -3.339 -4.545
H 1.298 -1.701 -4.266
H 2.943 -2.094 -3.729

Harmonic vibrations (cm^-1): 16, 24, 34, 58, 61, 68, 103, 117, 128, 150, 156, 161, 177, 195, 213, 241, 271, 290, 316, 362, 378, 386, 408, 452, 461, 485, 505, 520, 546, 570, 606, 621, 643, 662, 682, 741, 752, 830, 843, 878, 883, 924, 928, 946, 966, 974, 982, 1001, 1032, 1069, 1088, 1128, 1150, 1183, 1187, 1194, 1197, 1225, 1231, 1278, 1296, 1316, 1318, 1339, 1414, 1430, 1455, 1474, 1497, 1498, 1508, 1589, 1597, 1632, 1648, 1688, 1784, 3069, 3148, 3152, 3154, 3158, 3163, 3187, 3199, 3210, 3218, 3246, 3544, 3662
Zero-point energy: 623.7 kJ/mol
Entropy at 298.15 K (vibrations below 60 cm^-1 counted as 60): 617.3 J/(mol K)
Rotational constants (GHz): 0.439, 0.181, 0.143

### C=C/C=C\c1cc(S(N)(=O)=O)ccc1SC(=O)OC, C12H13NO4S2

32
C12H13NO4S2
C -2.156 -1.973 2.571
C -1.343 -1.431 1.656
C -0.657 -2.227 0.653
C 0.234 -1.773 -0.245
C 0.760 -0.400 -0.303
C 1.282 0.209 0.838
C 1.820 1.488 0.768
S 2.465 2.225 2.234
N 3.967 1.574 2.365
O 2.618 3.621 1.977
O 1.703 1.731 3.335
C 1.856 2.198 -0.425
C 1.329 1.605 -1.566
C 0.788 0.325 -1.507
S 0.118 -0.371 -2.988
C -1.605 -0.328 -2.540
O -2.067 0.122 -1.531
O -2.299 -0.882 -3.539
C -3.720 -0.884 -3.329
H -2.320 -3.043 2.609
H -2.669 -1.364 3.300
H -1.201 -0.358 1.635
H -0.926 -3.277 0.613
H 0.602 -2.455 -1.002
H 1.274 -0.321 1.781
H 4.688 2.268 2.234
H 4.066 1.053 3.224
H 2.261 3.198 -0.447
H 1.316 2.142 -2.503
H -4.082 0.133 -3.212
H -3.965 -1.459 -2.440
H -4.139 -1.344 -4.215

Harmonic vibrations (cm^-1): 14, 23, 31, 49, 65, 75, 102, 128, 132, 142, 159, 169, 187, 198, 213, 254, 283, 292, 349, 364, 377, 389, 426, 452, 477, 492, 501, 523, 546, 574, 594, 636, 678, 681, 696, 732, 776, 801, 830, 851, 870, 914, 930, 934, 956, 981, 985, 1002, 1030, 1072, 1090, 1128, 1141, 1152, 1183, 1193, 1196, 1222, 1226, 1259, 1297, 1303, 1325, 1395, 1414, 1426, 1468, 1474, 1497, 1499, 1508, 1589, 1600, 1629, 1639, 1690, 1785, 3069, 3146, 3150, 3154, 3172, 3180, 3188, 3200, 3203, 3220, 3244, 3542, 3659
Zero-point energy: 624.4 kJ/mol
Entropy at 298.15 K (vibrations below 60 cm^-1 counted as 60): 611.1 J/(mol K)
Rotational constants (GHz): 0.528, 0.186, 0.155